Computed tautomers (isolated molecules, 298.15 K, ±3 kJ/mol)

{"tautomer_a": "OC(=NCBr)c1cccc(Br)c1", "tautomer_b": "O=C(NCBr)c1cccc(Br)c1", "delta_h_a_to_b_kj_per_mol": -47, "delta_g_a_to_b_kj_per_mol": -48}
{"tautomer_a": "O=P(O)(O)C=CO", "tautomer_b": "O=CCP(=O)(O)O", "delta_h_a_to_b_kj_per_mol": -3, "delta_g_a_to_b_kj_per_mol": -6}
{"tautomer_a": "C=C(O)Nc1cccc(OC(=C)O)n1", "tautomer_b": "CC(=O)Nc1cccc(OC(C)=O)n1", "delta_h_a_to_b_kj_per_mol": -189, "delta_g_a_to_b_kj_per_mol": -195}
{"tautomer_a": "CC(=O)N=c1cccc(OC(C)=O)[nH]1", "tautomer_b": "CC(=O)Nc1cccc(OC(C)=O)n1", "delta_h_a_to_b_kj_per_mol": -81, "delta_g_a_to_b_kj_per_mol": -82}
{"tautomer_a": "C=C(O)N=c1cccc(OC(=C)O)[nH]1", "tautomer_b": "CC(=O)Nc1cccc(OC(C)=O)n1", "delta_h_a_to_b_kj_per_mol": -256, "delta_g_a_to_b_kj_per_mol": -262}
{"tautomer_a": "C=C(O)Oc1cccc(=NC(C)=O)[nH]1", "tautomer_b": "CC(=O)Nc1cccc(OC(C)=O)n1", "delta_h_a_to_b_kj_per_mol": -153, "delta_g_a_to_b_kj_per_mol": -157}